Computed enthalpies of isomers (gas phase, 298.15 K, from a machine-learned potential, ±0.011 eV)

C13H11N3O5

isomer,relative enthalpy (eV)
Cc1c([N+](=O)[O-])ccc2c(/C(=N\O)OCC=O)nccc12,0.000
Cc1c([N+](=O)[O-])ccc2c(/C(=N/O)OCC=O)nccc12,0.062

C12H13N

isomer,relative enthalpy (eV)
CC#C[C@H]1N[C@@H]1Cc1ccccc1,0.000
CC#C[C@H]1N[C@H]1Cc1ccccc1,0.018

C11H21N5O2

isomer,relative enthalpy (eV)
CCONc1nn[nH]c1[C@H](C[C@H]1O[C@@H]1C)N(C)C,0.000
CCONc1nn[nH]c1[C@H](C[C@H]1O[C@H]1C)N(C)C,0.052
CCONc1nn[nH]c1[C@H](C[C@@H]1O[C@H]1C)N(C)C,0.004
CCONc1nn[nH]c1[C@H](C[C@@H]1O[C@@H]1C)N(C)C,0.143

C8H11Cl

isomer,relative enthalpy (eV)
C[C@@H]1C=C[C@@H](CCl)C=C1,0.000
C[C@@H]1C=C[C@H](CCl)C=C1,0.001